## Proton affinities of N#CCC1COO1, calculated (gas phase, 298.15 K, machine-learned potential, ±0.4 kcal/mol)

ion formed: atom | proton affinity (kcal/mol)
- [NH+]#CCC1COO1: N | 187.3
- N#CCC1C[OH+]O1: O | 177.1
- N#CCC1CO[OH+]1: O | 172.8